Reaction enthalpies from bond strengths, calculated (isolated molecules, 298.15 K, bond dissociation enthalpies in kJ/mol, machine-learned potential, ±2 kJ/mol)

CC(C)(C)c1ccccc1C(C)(C)C + bromine, BrBr -> CC(C)(C)Br + CC(C)(C)c1ccccc1Br: ΔH -114.2 kJ/mol
  broken: C-C in CC(C)(C)c1ccccc1C(C)(C)C 311.2, Br-Br in bromine, BrBr 192.5
  formed: C-Br in CC(C)(C)Br 297.3, C-Br in CC(C)(C)c1ccccc1Br 320.6

CC(=O)CC(N)C(=O)NCCCl + hydrogen peroxide, OO -> CC(=O)CO + NC(O)C(=O)NCCCl: ΔH -234.4 kJ/mol
  broken: C-C in CC(=O)CC(N)C(=O)NCCCl 297.6, O-O in hydrogen peroxide, OO 209.5
  formed: C-O in CC(=O)CO 378.1, C-O in NC(O)C(=O)NCCCl 363.4

CC(=O)OC1CCN(C=O)C1 + chloromethane, CCl -> methane, C + CC(=O)OC1CC(Cl)N(C=O)C1: ΔH -30.6 kJ/mol
  broken: H-C in CC(=O)OC1CCN(C=O)C1 385.2, C-Cl in chloromethane, CCl 349.7
  formed: H-C in methane, C 438.0, C-Cl in CC(=O)OC1CC(Cl)N(C=O)C1 327.5